Bond dissociation enthalpies of O=COCc1cccs1 (calculated, isolated molecules, 298.15 K, ±0.5 kcal/mol):

bond,radicals formed,bond dissociation enthalpy (kcal/mol)
C-O,[O]C=O + [CH2]c1cccs1,76.0
C-H,O=CO[CH]c1cccs1 + [H],85.6
C-H,O=[C]OCc1cccs1 + [H],98.8
C-O,[CH]=O + [O]Cc1cccs1,100.8
C-C,[CH2]OC=O + [c]1cccs1,106.8
C-H,O=COCc1c[c]cs1 + [H],115.6
C-H,O=COCc1[c]ccs1 + [H],116.4
C-H,O=COCc1cc[c]s1 + [H],117.6